**Conformers of CC(C)(C)/C=C(/CO)C1CC1 (computed, isolated molecules, atoms numbered as in the SMILES, hydrogens last, from a machine-learned potential, ±0.004 eV)**

conformer	shape	energy above the lowest (eV)
1	C1-C2-C5-C6 87°; C5-C6-C7-O8 104°; C6-C7-O8-H24 -57°; C5-C6-C9-C10 -86°	0.000
2	C1-C2-C5-C6 -170°; C5-C6-C7-O8 -117°; C6-C7-O8-H24 -175°; C5-C6-C9-C10 -174°	0.004
3	C1-C2-C5-C6 34°; C5-C6-C7-O8 118°; C6-C7-O8-H24 -57°; C5-C6-C9-C10 144°	0.026